Reaction enthalpies from bond strengths, calculated (gas phase, 298.15 K, bond dissociation enthalpies in kJ/mol, machine-learned potential, ±2 kJ/mol)

CC(=O)OOCCO + C → CO + CCOOC(C)=O; broken O-C in CC(=O)OOCCO 412.3, C-H in C 438.0; formed O-C in CO 384.1, C-H in CCOOC(C)=O 431.1; ΔH 850.3 - 815.2 = 35.1 kJ/mol

CC(=O)OOCCl + C → COCCl + CC(=O)O; broken O-O in CC(=O)OOCCl 141.3, C-H in C 438.0; formed O-C in COCCl 351.9, O-H in CC(=O)O 457.3; ΔH 579.3 - 809.2 = -229.9 kJ/mol

CCCC(=O)OOC + Br → CBr + CCC(=O)OOC; broken C-C in CCCC(=O)OOC 377.2, Br-H in Br 364.7; formed C-Br in CBr 293.5, C-H in CCC(=O)OOC 426.6; ΔH 741.9 - 720.1 = 21.8 kJ/mol

COCCOOC(C)=O + C → CC + CC(=O)OOCCO; broken C-O in COCCOOC(C)=O 356.2, C-H in C 438.0; formed C-C in CC 376.5, O-H in CC(=O)OOCCO 457.2; ΔH 794.2 - 833.7 = -39.5 kJ/mol

COOC(=O)CC(C)C + N → CON + CC(C)CC(=O)O; broken O-O in COOC(=O)CC(C)C 153.6, N-H in N 448.6; formed O-N in CON 231.3, O-H in CC(C)CC(=O)O 457.8; ΔH 602.2 - 689.1 = -86.9 kJ/mol